**Isomers of C13H17NO4S, computed (gas phase, 298.15 K, from a machine-learned potential, ±0.3 kcal/mol)**

isomer: relative enthalpy (kcal/mol)
- CC(C)(C)[C@@]1(OC(=O)[C@](N)(C=O)c2ccsc2)CO1: 0.0
- CC(C)(C)[C@@]1(OC(=O)[C@@](N)(C=O)c2ccsc2)CO1: 0.8